Computed heats of reaction (isolated molecules, 298.15 K, ±3 kJ/mol):

reaction	type	ΔH (kJ/mol)	Gibbs energy of reaction (kJ/mol)
CC(=O)NCC(O)CC(F)(F)F -> CC(=O)NCC(=O)CC(F)(F)F + [H][H] (hydrogen)	loss of hydrogen from the alcohol	84.8	42.4
CC(=O)NCC(O)CC(F)(F)F + O (water) -> CC(=O)O (acetic acid) + NCC(O)CC(F)(F)F	hydrolysis of the C(=O)-N bond	29.2	20.2
CC(=O)NCC(O)CC(F)(F)F + ClCl (chlorine) -> CC(=O)NCC(O)(Cl)CC(F)(F)F + Cl (hydrogen chloride)	chlorination of a saturated carbon	-130.3	-126.7
CC(=O)NCC(O)CC(F)(F)F + C (methane) -> CCC(O)CNC(C)=O + FC(F)F (fluoroform)	exchange of groups with methane	42.2	31.9
CC(=O)NCC(O)CC(F)(F)F + ClCl (chlorine) -> CC(=O)NC(Cl)C(O)CC(F)(F)F + Cl (hydrogen chloride)	chlorination of a saturated carbon	-111.7	-109.1
CC(=O)NCC(O)CC(F)(F)F -> CC(=O)NC=CCC(F)(F)F + O (water)	loss of water	44.0	-7.7
CC(=O)NCC(O)CC(F)(F)F -> CC(=O)NCC=CC(F)(F)F + O (water)	loss of water	69.9	16.9
CC(=O)NCC(O)CC1CC1 -> CC(=O)NCC=CC1CC1 + O (water)	loss of water	53.3	1.6
CC(=O)NCC(O)CC1CC1 + ClCl (chlorine) -> O=C(CCl)NCC(O)CC1CC1 + Cl (hydrogen chloride)	chlorination of a saturated carbon	-111.3	-107.0
CC(=O)NCC(O)CC1CC1 -> CC(=O)NC=CCC1CC1 + O (water)	loss of water	40.8	-11.0
CC(=O)NCC(O)CC1CC1 + [H][H] (hydrogen) -> CC(=O)NCC(O)CC(C)C	opening of the three-membered ring with hydrogen	-155.0	-123.6
CC(=O)NCC(O)CC1CC1 + [H][H] (hydrogen) -> CCCCC(O)CNC(C)=O	opening of the three-membered ring with hydrogen	-149.0	-117.3
CC(=O)NCC(O)CC1CC1 + C (methane) -> CC(=O)NCCO + CCC1CC1 (ethylcyclopropane)	exchange of groups with methane	28.5	17.0
CC(=O)NCC(O)CC1CC1 -> CC(=O)NCC(=O)CC1CC1 + [H][H] (hydrogen)	loss of hydrogen from the alcohol	62.5	20.8
CC(=O)NCC(O)CC1CC1 + C (methane) -> CCNC(C)=O + OCCC1CC1 ((2-hydroxyethyl)cyclopropane)	exchange of groups with methane	34.6	20.4
CC(=O)NCC(O)CF + C (methane) -> CC(=O)NCC(C)O + CF (fluoromethane)	exchange of groups with methane	26.0	19.5
CC(=O)NCC(O)CF + O (water) -> CC(=O)O (acetic acid) + NCC(O)CF	hydrolysis of the C(=O)-N bond	29.0	21.4
CC(=O)NCC(O)CF -> CC(=O)NCC=CF + O (water)	loss of water	59.1	7.1
CC(=O)NCC(O)CF -> CC(=O)NC=CCF + O (water)	loss of water	45.0	-6.2
CC(=O)NCC(O)CF + ClCl (chlorine) -> CC(=O)NCC(O)C(F)Cl + Cl (hydrogen chloride)	chlorination of a saturated carbon	-125.2	-122.5
CC(=O)NCC(O)CF -> CC(=O)NCC(=O)CF + [H][H] (hydrogen)	loss of hydrogen from the alcohol	81.2	38.7
CC(=O)NCC(O)CF + C (methane) -> CC(=O)NCCO + CCF	exchange of groups with methane	28.3	17.4
CC(=O)NCC(O)CF + ClCl (chlorine) -> CC(=O)NC(Cl)C(O)CF + Cl (hydrogen chloride)	chlorination of a saturated carbon	-116.5	-113.9
CC(=O)NCC(O)CN(C)C -> CC(=O)NC=CCN(C)C + O (water)	loss of water	34.9	-11.7
CC(=O)NCC(O)CN(C)C -> CC(=O)NCC(=O)CN(C)C + [H][H] (hydrogen)	loss of hydrogen from the alcohol	74.7	35.9
CC(=O)NCC(O)CN(C)C + O (water) -> CC(=O)O (acetic acid) + CN(C)CC(O)CN	hydrolysis of the C(=O)-N bond	29.2	23.9
CC(=O)NCC(O)CN(C)C + ClCl (chlorine) -> CC(=O)NC(Cl)C(O)CN(C)C + Cl (hydrogen chloride)	chlorination of a saturated carbon	-122.3	-120.0
CC(=O)NCC(O)CN(C)C + ClCl (chlorine) -> CC(=O)NCC(O)CN(C)CCl + Cl (hydrogen chloride)	chlorination of a saturated carbon	-133.1	-128.5
CC(=O)NCC(O)CN(C)C + C (methane) -> CCNC(C)=O + CN(C)CCO	exchange of groups with methane	38.1	25.9
CC(=O)NCC(O)CN(C)C -> CC(=O)NCC=CN(C)C + O (water)	loss of water	43.3	-7.3
CC(=O)NCC(O)CS -> CC(=O)NCC=CS + O (water)	loss of water	51.5	3.0
CC(=O)NCC(O)CS + ClCl (chlorine) -> CC(=O)NC(Cl)C(O)CS + Cl (hydrogen chloride)	chlorination of a saturated carbon	-122.1	-124.3
CC(=O)NCC(O)CS + C (methane) -> CCNC(C)=O + OCCS	exchange of groups with methane	34.4	19.4
CC(=O)NCC(O)CS -> CC(=O)NCC(=O)CS + [H][H] (hydrogen)	loss of hydrogen from the alcohol	72.0	29.1
CC(=O)NCC(O)CS -> CC(=O)NC=CCS + O (water)	loss of water	42.7	-9.6
CC(=O)NCC(O)CS + ClCl (chlorine) -> O=C(CCl)NCC(O)CS + Cl (hydrogen chloride)	chlorination of a saturated carbon	-112.7	-109.2
CC(=O)NCC(O)CS + O (water) -> CC(=O)O (acetic acid) + NCC(O)CS	hydrolysis of the C(=O)-N bond	26.7	20.2
CC(=O)NCC(O)CS(C)(=O)=O + ClCl (chlorine) -> CC(=O)NCC(O)(Cl)CS(C)(=O)=O + Cl (hydrogen chloride)	chlorination of a saturated carbon	-135.8	-132.8
CC(=O)NCC(O)CS(C)(=O)=O + C (methane) -> CCNC(C)=O + CS(=O)(=O)CCO	exchange of groups with methane	45.7	29.3
CC(=O)NCC(O)CS(C)(=O)=O -> CC(=O)NC=CCS(C)(=O)=O + O (water)	loss of water	38.7	-12.3
CC(=O)NCC(O)CS(C)(=O)=O + C (methane) -> CC (ethane) + CS(=O)(=O)CC(O)CNC=O	exchange of groups with methane	39.4	37.8
CC(=O)NCC(O)CS(C)(=O)=O -> CC(=O)NCC(=O)CS(C)(=O)=O + [H][H] (hydrogen)	loss of hydrogen from the alcohol	81.0	40.0
CC(=O)NCC(O)CS(C)(=O)=O + O (water) -> CC(=O)O (acetic acid) + CS(=O)(=O)CC(O)CN	hydrolysis of the C(=O)-N bond	32.6	22.2
CC(=O)NCC(O)CS(C)(=O)=O + ClCl (chlorine) -> CS(=O)(=O)CC(O)CNC(=O)CCl + Cl (hydrogen chloride)	chlorination of a saturated carbon	-108.3	-103.2
CC(=O)NCC(O)CS(C)(=O)=O -> CC(=O)NCC=CS(C)(=O)=O + O (water)	loss of water	75.9	21.6
CC(=O)NCC(O)C[N+](=O)[O-] + O (water) -> CC(=O)O (acetic acid) + NCC(O)C[N+](=O)[O-]	hydrolysis of the C(=O)-N bond	30.4	22.5
CC(=O)NCC(O)C[N+](=O)[O-] -> CC(=O)NCC(=O)C[N+](=O)[O-] + [H][H] (hydrogen)	loss of hydrogen from the alcohol	89.4	49.7
CC(=O)NCC(O)C[N+](=O)[O-] + C (methane) -> CC (ethane) + O=CNCC(O)C[N+](=O)[O-]	exchange of groups with methane	40.2	39.1
CC(=O)NCC(O)C[N+](=O)[O-] -> CC(=O)NCC=C[N+](=O)[O-] + O (water)	loss of water	70.2	17.8
CC(=O)NCC(O)C[N+](=O)[O-] + ClCl (chlorine) -> CC(=O)NC(Cl)C(O)C[N+](=O)[O-] + Cl (hydrogen chloride)	chlorination of a saturated carbon	-106.4	-103.8
CC(=O)NCC(O)C[N+](=O)[O-] -> CC(=O)NC=CC[N+](=O)[O-] + O (water)	loss of water	43.4	-6.4
CC(=O)NCC(O)C[N+](=O)[O-] + ClCl (chlorine) -> O=C(CCl)NCC(O)C[N+](=O)[O-] + Cl (hydrogen chloride)	chlorination of a saturated carbon	-107.9	-102.7
CC(=O)OCC(O)CBr -> C=C(O)COC(C)=O + Br (hydrogen bromide)	loss of hydrogen bromide	50.8	5.7
CC(=O)OCC(O)CBr + ClCl (chlorine) -> CC(=O)OC(Cl)C(O)CBr + Cl (hydrogen chloride)	chlorination of a saturated carbon	-119.5	-117.8
CC(=O)OCC(O)CBr -> CC(=O)OC=CCBr + O (water)	loss of water	49.2	-1.2
CC(=O)OCC(O)CBr + O (water) -> CC(=O)O (acetic acid) + OCC(O)CBr	hydrolysis of the C(=O)-O bond	11.2	3.6
CC(=O)OCC(O)CBr + ClCl (chlorine) -> CC(=O)OCC(O)C(Cl)Br + Cl (hydrogen chloride)	chlorination of a saturated carbon	-105.4	-102.2
CC(=O)OCC(O)CBr + C (methane) -> CC(O)CBr + COC(C)=O (methyl acetate)	exchange of groups with methane	17.7	5.1
CC(=O)OCC(O)CBr + Cl (hydrogen chloride) -> CC(=O)OCC(O)CCl + Br (hydrogen bromide)	exchange of bromine for chlorine	9.0	8.5
CC(=O)OCC(O)CBr -> CC(=O)OCC=CBr + O (water)	loss of water	61.2	11.2
CC(=O)OCC(O)CC(=O)O -> CC(=O)OCC=CC(=O)O + O (water)	loss of water	49.0	0.0
CC(=O)OCC(O)CC(=O)O -> CC(=O)OCC(C)O + O=C=O (carbon dioxide)	loss of carbon dioxide	-28.2	-74.8
CC(=O)OCC(O)CC(=O)O -> CC(=O)OC=CCC(=O)O + O (water)	loss of water	51.0	1.3
CC(=O)OCC(O)CC(=O)O + CO (methanol) -> COC(=O)CC(O)COC(C)=O + O (water)	esterification with methanol	-22.8	-11.9
CC(=O)OCC(O)CC(=O)O + O (water) -> CC(=O)O (acetic acid) + O=C(O)CC(O)CO	hydrolysis of the C(=O)-O bond	7.1	1.8
CC(=O)OCC(O)CC(=O)O + ClCl (chlorine) -> O=C(O)CC(O)COC(=O)CCl + Cl (hydrogen chloride)	chlorination of a saturated carbon	-94.9	-91.0
CC(=O)OCC(O)CC(=O)O + C (methane) -> CC(=O)O (acetic acid) + CC(=O)OCC(C)O	exchange of groups with methane	9.9	-3.4
CC(=O)OCC(O)CC(=O)O -> CC(=O)OCC(=O)CC(=O)O + [H][H] (hydrogen)	loss of hydrogen from the alcohol	77.5	42.7
CC(=O)OCC(O)CC(C)C + ClCl (chlorine) -> CC(=O)OCC(O)(Cl)CC(C)C + Cl (hydrogen chloride)	chlorination of a saturated carbon	-140.4	-135.7
CC(=O)OCC(O)CC(C)C + O (water) -> CC(=O)O (acetic acid) + CC(C)CC(O)CO	hydrolysis of the C(=O)-O bond	14.9	6.2
CC(=O)OCC(O)CC(C)C -> CC(=O)OC=CCC(C)C + O (water)	loss of water	44.8	-5.3
CC(=O)OCC(O)CC(C)C -> CC(=O)OCC=CC(C)C + O (water)	loss of water	48.1	-2.9
CC(=O)OCC(O)CC(C)C -> CC(=O)OCC(=O)CC(C)C + [H][H] (hydrogen)	loss of hydrogen from the alcohol	65.6	27.4
CC(=O)OCC(O)CC(C)C + ClCl (chlorine) -> CC(C)CC(O)COC(=O)CCl + Cl (hydrogen chloride)	chlorination of a saturated carbon	-94.6	-93.4
CC(=O)OCC(O)CC(C)C + C (methane) -> CC(C)CC(C)O + COC(C)=O (methyl acetate)	exchange of groups with methane	24.6	11.5
CC(=O)OCC(O)CC(F)(F)F + C (methane) -> CC(=O)OCCO + CCC(F)(F)F	exchange of groups with methane	17.9	4.8
CC(=O)OCC(O)CC(F)(F)F -> CC(=O)OCC(=O)CC(F)(F)F + [H][H] (hydrogen)	loss of hydrogen from the alcohol	78.9	40.0
CC(=O)OCC(O)CC(F)(F)F -> CC(=O)OC=CCC(F)(F)F + O (water)	loss of water	42.3	-8.6
CC(=O)OCC(O)CC(F)(F)F + O (water) -> CC(=O)O (acetic acid) + OCC(O)CC(F)(F)F	hydrolysis of the C(=O)-O bond	11.0	1.9
CC(=O)OCC(O)CC(F)(F)F + ClCl (chlorine) -> CC(=O)OCC(O)(Cl)CC(F)(F)F + Cl (hydrogen chloride)	chlorination of a saturated carbon	-131.6	-127.0
CC(=O)OCC(O)CC(F)(F)F + ClCl (chlorine) -> CC(=O)OCC(O)C(Cl)C(F)(F)F + Cl (hydrogen chloride)	chlorination of a saturated carbon	-98.4	-93.5
CC(=O)OCC(O)CC(F)(F)F -> CC(=O)OCC=CC(F)(F)F + O (water)	loss of water	57.2	5.0
CC(=O)OCC(O)CC(F)(F)F + C (methane) -> CCC(O)COC(C)=O + FC(F)F (fluoroform)	exchange of groups with methane	34.2	21.8
CC(=O)OCC(O)CC1CC1 + [H][H] (hydrogen) -> CC(=O)OCC(O)CC(C)C	opening of the three-membered ring with hydrogen	-157.1	-120.6
CC(=O)OCC(O)CC1CC1 + O (water) -> CC(=O)O (acetic acid) + OCC(O)CC1CC1	hydrolysis of the C(=O)-O bond	12.3	8.6
CC(=O)OCC(O)CC1CC1 + ClCl (chlorine) -> CC(=O)OCC(O)(Cl)CC1CC1 + Cl (hydrogen chloride)	chlorination of a saturated carbon	-150.4	-142.6
CC(=O)OCC(O)CC1CC1 + C (methane) -> CC(=O)OCCO + CCC1CC1 (ethylcyclopropane)	exchange of groups with methane	28.8	20.4
CC(=O)OCC(O)CC1CC1 + C (methane) -> CC (ethane) + O=COCC(O)CC1CC1	exchange of groups with methane	43.8	46.8
CC(=O)OCC(O)CC1CC1 + ClCl (chlorine) -> CC(=O)OCC(O)C(Cl)C1CC1 + Cl (hydrogen chloride)	chlorination of a saturated carbon	-126.7	-121.6
CC(=O)OCC(O)CC1CC1 + [H][H] (hydrogen) -> CCCCC(O)COC(C)=O	opening of the three-membered ring with hydrogen	-149.4	-114.2
CC(=O)OCC(O)CC1CC1 -> CC(=O)OCC=CC1CC1 + O (water)	loss of water	43.8	-3.7